Isomers, computed (gas phase, 298.15 K)

C9H14 (±0.018 eV)

| isomer | ΔH relative to the lowest isomer listed (eV) |
| --- | --- |
| C=CCC/C=C/C(=C)C | 0.000 |
| C#CC/C=C/C(C)(C)C | 0.593 |

C7H10O (±0.008 eV)

| isomer | ΔH relative to the lowest isomer listed (eV) |
| --- | --- |
| C=C[C@@H]1C[C@@H]1[C@@H]1CO1 | 0.000 |
| C=C[C@@H]1C[C@H]1[C@H]1CO1 | 0.019 |
| C=C[C@@H]1C[C@H]1[C@@H]1CO1 | 0.024 |
| C=C[C@@H]1C[C@@H]1[C@H]1CO1 | 0.066 |

C5H9NO2 (±0.016 eV)

| isomer | ΔH relative to the lowest isomer listed (eV) |
| --- | --- |
| CC(=O)CNC(C)=O | 0.000 |
| C=CCNCC(=O)O | 0.955 |
| CC(=O)[C@@H](O)/C=C\N | 1.050 |

C9H12O (±0.009 eV)

| isomer | ΔH relative to the lowest isomer listed (eV) |
| --- | --- |
| C#CC[C@@H]1CC[C@@H](C=O)C1 | 0.000 |
| C#CC[C@@H]1CC[C@H](C=O)C1 | 0.005 |

C6H10O3 (±0.008 eV)

| isomer | ΔH relative to the lowest isomer listed (eV) |
| --- | --- |
| COCCC(=O)/C=C\O | 0.000 |
| COCCC(=O)/C=C/O | 0.350 |

C6H11N (±0.014 eV)

| isomer | ΔH relative to the lowest isomer listed (eV) |
| --- | --- |
| C=C(C)[C@@H]1C[C@H]1N | 0.000 |
| C=C[C@@H]1C[C@@H]1CN | 0.164 |
| C=CC[C@@H]1C[C@@H]1N | 0.170 |
| C=C(C)N1C[C@@H]1C | 0.182 |
| N[C@@H]1C[C@H]1C1CC1 | 0.442 |
| C=C[C@@H]1C[N@]1CC | 0.446 |
| C1CC([C@@H]2CN2)C1 | 0.565 |
| C1CC(N2CC2)C1 | 0.745 |

C6H7ClO3 (±0.009 eV)

| isomer | ΔH relative to the lowest isomer listed (eV) |
| --- | --- |
| O=CCC(=O)/C=C(\O)CCl | 0.000 |
| O=CCC(=O)/C=C(/O)CCl | 0.280 |

C7H6F4N2O2S (±0.011 eV)

| isomer | ΔH relative to the lowest isomer listed (eV) |
| --- | --- |
| N#C/C(=N\O)[C@@]1(OC(F)(F)F)CSC[C@H]1F | 0.000 |
| N#C/C(=N\O)[C@@]1(OC(F)(F)F)CSC[C@@H]1F | 0.014 |
| N#C/C(=N/O)[C@@]1(OC(F)(F)F)CSC[C@H]1F | 0.161 |
| N#C/C(=N/O)[C@@]1(OC(F)(F)F)CSC[C@@H]1F | 0.187 |